# Bond strengths (computed, isolated molecules, 298.15 K, some bonds left out, ±2 kJ/mol)

## CN(C=C[N+](=O)[O-])CC(=O)O

| bond | radicals formed | bond dissociation enthalpy (kJ/mol) |
| --- | --- | --- |
| C-H | CN(C=[C][N+](=O)[O-])CC(=O)O + [H] | 491.2 |
| C-O | CN(C=C[N+](=O)[O-])C[C]=O + [OH] | 456.2 |
| C-H | CN([C]=C[N+](=O)[O-])CC(=O)O + [H] | 449.3 |
| C-N | C[N]CC(=O)O + [CH]=C[N+](=O)[O-] | 427.6 |
| C-H | [CH2]N(C=C[N+](=O)[O-])CC(=O)O + [H] | 392.1 |
| C-H | CN([CH]C(=O)O)C=C[N+](=O)[O-] + [H] | 351.2 |
| C-C | [CH2]N(C)C=C[N+](=O)[O-] + O=[C]O | 342.7 |
| C-N | [CH]=CN(C)CC(=O)O + O=[N+][O-] | 321.0 |
| C-N | [CH3] + O=C(O)C[N]C=C[N+](=O)[O-] | 318.6 |
| C-N | C[N]C=C[N+](=O)[O-] + [CH2]C(=O)O | 290.1 |

## COCOC(=O)NCCO

| bond | radicals formed | bond dissociation enthalpy (kJ/mol) |
| --- | --- | --- |
| N-H | COCOC(=O)[N]CCO + [H] | 449.5 |
| O-H | COCOC(=O)NCC[O] + [H] | 442.6 |
| C-N | COCO[C]=O + [NH]CCO | 418.1 |
| C-H | [CH2]OCOC(=O)NCCO + [H] | 410.3 |
| C-H | CO[CH]OC(=O)NCCO + [H] | 409.9 |
| C-N | COCOC([NH])=O + [CH2]CO | 409.3 |
| C-O | COC[O] + O=[C]NCCO | 402.1 |
| C-O | [CH2]CNC(=O)OCOC + [OH] | 399.8 |
| C-H | COCOC(=O)N[CH]CO + [H] | 394.6 |
| C-H | COCOC(=O)NC[CH]O + [H] | 388.8 |
| C-O | [CH2]OC + [O]C(=O)NCCO | 374.5 |
| C-O | C[O] + [CH2]OC(=O)NCCO | 371.1 |
| C-O | [CH3] + [O]COC(=O)NCCO | 343.7 |
| C-C | [CH2]NC(=O)OCOC + [CH2]O | 339.5 |

## C#CCC1CN1C=O

| bond | radicals formed | bond dissociation enthalpy (kJ/mol) |
| --- | --- | --- |
| C-H | [C]#CCC1CN1C=O + [H] | 558.7 |
| C-C | [C]#C + [CH2]C1CN1C=O | 513.2 |
| C-H | C#CC[C]1CN1C=O + [H] | 443.4 |
| C-H | C#CCC1[CH]N1C=O + [H] | 442.3 |
| C-H | C#CCC1CN1[C]=O + [H] | 394.0 |
| C-H | C#C[CH]C1CN1C=O + [H] | 367.7 |
| C-C | C#C[CH2] + O=CN1[CH]C1 | 358.4 |
| C-N | C#CCC1C[N]1 + [CH]=O | 354.9 |

## N#CCC=CCBr

| bond | radicals formed | bond dissociation enthalpy (kJ/mol) |
| --- | --- | --- |
| C-H | N#CC[C]=CCBr + [H] | 464.4 |
| C-H | N#CCC=[C]CBr + [H] | 452.3 |
| C-C | [C]#N + [CH2]C=CCBr | 436.2 |
| C-C | [CH]=CCC#N + [CH2]Br | 425.6 |
| C-C | [CH2]C#N + [CH]=CCBr | 394.8 |
| C-H | N#CCC=C[CH]Br + [H] | 357.5 |
| C-H | N#C[CH]C=CCBr + [H] | 338.9 |
| C-Br | [CH2]C=CCC#N + [Br] | 235.0 |

## O=C(O)c1ccncc1S

| bond | radicals formed | bond dissociation enthalpy (kJ/mol) |
| --- | --- | --- |
| C-H | O=C(O)c1[c]cncc1S + [H] | 475.4 |
| O-H | [O]C(=O)c1ccncc1S + [H] | 462.3 |
| C-O | O=[C]c1ccncc1S + [OH] | 458.0 |
| C-H | O=C(O)c1c[c]ncc1S + [H] | 456.6 |
| C-H | O=C(O)c1ccn[c]c1S + [H] | 450.5 |
| C-C | O=[C]O + Sc1[c]ccnc1 | 437.6 |
| C-S | O=C(O)c1[c]cncc1 + [SH] | 370.6 |
| S-H | O=C(O)c1ccncc1[S] + [H] | 351.2 |

## CS(=O)(=O)c1ccc2cccc(O)c2c1

| bond | radicals formed | bond dissociation enthalpy (kJ/mol) |
| --- | --- | --- |
| C-H | CS(=O)(=O)c1[c]cc2cccc(O)c2c1 + [H] | 478.8 |
| C-H | CS(=O)(=O)c1ccc2[c]ccc(O)c2c1 + [H] | 478.3 |
| C-H | CS(=O)(=O)c1[c]c2c(O)cccc2cc1 + [H] | 476.5 |
| C-H | CS(=O)(=O)c1ccc2cc[c]c(O)c2c1 + [H] | 476.4 |
| C-H | CS(=O)(=O)c1c[c]c2cccc(O)c2c1 + [H] | 475.1 |
| C-H | CS(=O)(=O)c1ccc2c[c]cc(O)c2c1 + [H] | 472.3 |
| C-O | CS(=O)(=O)c1ccc2ccc[c]c2c1 + [OH] | 470.2 |
| C-H | [CH2]S(=O)(=O)c1ccc2cccc(O)c2c1 + [H] | 435.9 |
| C-S | C[S](=O)=O + Oc1cccc2cc[c]cc12 | 349.2 |
| O-H | CS(=O)(=O)c1ccc2cccc([O])c2c1 + [H] | 347.7 |
| C-S | [CH3] + O=[S](=O)c1ccc2cccc(O)c2c1 | 299.8 |

## CC(=O)OC1CCN(N)C(=O)C1

| bond | radicals formed | bond dissociation enthalpy (kJ/mol) |
| --- | --- | --- |
| C-O | C[C]=O + NN1CCC([O])CC1=O | 424.8 |
| C-H | CC(=O)OC1[CH]CN(N)C(=O)C1 + [H] | 424.2 |
| C-H | CC(=O)O[C]1CCN(N)C(=O)C1 + [H] | 418.0 |
| C-H | [CH2]C(=O)OC1CCN(N)C(=O)C1 + [H] | 413.1 |
| C-H | CC(=O)OC1[CH]C(=O)N(N)CC1 + [H] | 401.6 |
| C-C | [CH3] + NN1CCC(O[C]=O)CC1=O | 395.9 |
| C-H | CC(=O)OC1C[CH]N(N)C(=O)C1 + [H] | 384.1 |
| C-O | CC([O])=O + NN1CC[CH]CC1=O | 377.4 |
| N-H | CC(=O)OC1CCN([NH])C(=O)C1 + [H] | 348.0 |
| N-N | CC(=O)OC1CC[N]C(=O)C1 + [NH2] | 317.1 |